Proton affinities, computed (gas phase, 298.15 K, from a machine-learned potential, ±0.4 kcal/mol):

OCC(O)Br

ion formed,atom,proton affinity (kcal/mol)
OC(Br)C[OH2+],O,183.5
OCC([OH2+])Br,O,179.8

CC(=O)C(C)CC(C)(C)C

ion formed,atom,proton affinity (kcal/mol)
CC(=[OH+])C(C)CC(C)(C)C,O,203.0

CSCCC(C)C

ion formed,atom,proton affinity (kcal/mol)
C[SH+]CCC(C)C,S,203.8